Isomers (computed, gas phase, 298.15 K)

C5H5ClN2O (±0.19 kcal/mol):

isomer: ΔH relative to the lowest isomer listed (kcal/mol)
N#CC/C=N\C(=O)CCl: 0.6
N#CC/C=N/C(=O)CCl: 0.0

C13H23N5O4 (±0.3 kcal/mol):

CN(C)[C@@]1([N+](=O)[O-])[C@@H](C(=O)[C@H]2CCCN2)O[C@@H]2CN[C@@]21CN: 0.0
CN(C)[C@@]1([N+](=O)[O-])[C@@H](C(=O)[C@@H]2CCCN2)O[C@H]2CN[C@]21CN: 1.8
CN(C)[C@@]1([N+](=O)[O-])[C@@H](C(=O)[C@H]2CCCN2)O[C@H]2CN[C@@]21CN: 31.5

C4H7NO3S (±0.4 kcal/mol):

CC(=O)CN(S)C(=O)O: 0.0
C=NC(=O)CS(C)(=O)=O: 26.1
CS[C@@H](C=O)C[N+](=O)[O-]: 74.3

C4H6BNO2S (±0.4 kcal/mol):

Nc1ccc(B(O)O)s1: 7.1
OB(O)Cc1cnsc1: 13.0
OB(O)Sc1ccc[nH]1: 0.0
C=C[C@@H](SC#N)B(O)O: 32.5
OB(O)Cc1ccsn1: 5.0
OB(O)c1ccc(S)[nH]1: 5.7

C6H6N2O (±0.19 kcal/mol):

N#CC/C=C\[C@@H](O)C#N: 2.7
N#CC/C=C/[C@@H](O)C#N: 0.0

C6H11ClN2 (±0.19 kcal/mol):

C=C[C@@H](CCl)N/C=C\N: 0.0
C=C[C@@H](CCl)N/C=C/N: 3.0

C10H19NO (±0.2 kcal/mol):

CN(C)[C@@H]1CCC[C@@H]2COC[C@H]21: 0.3
CN(C)[C@@H]1CCC[C@@H]2COC[C@@H]21: 0.1
CN(C)[C@@H]1CCC[C@H]2COC[C@H]21: 0.0
CN(C)[C@@H]1CCC[C@H]2COC[C@@H]21: 6.2

C12H12N2S (±0.2 kcal/mol):

C(#C[C@@H]1CCS[C@@H]2C[C@H]12)c1cncnc1: 0.0
C(#C[C@@H]1CCS[C@H]2C[C@@H]12)c1cncnc1: 0.3